## Acidities, calculated (gas phase, 298.15 K, machine-learned potential, ±0.02 eV)

### CC(=O)CNCCO

ion formed	atom	deprotonation enthalpy (eV)
CC(=O)[CH-]NCCO	C	15.204
[CH2-]C(=O)CNCCO	C	15.306
CC(=O)CNCC[O-]	O	15.952
CC(=O)C[N-]CCO	N	16.131

### CN(CS)C(=O)CS

ion formed	atom	deprotonation enthalpy (eV)
CN(C[S-])C(=O)CS	S	14.546
CN(CS)C(=O)C[S-]	S	14.596
CN(CS)C(=O)[CH-]S	C	15.528